Calculated enthalpies of homolysis of NC(=O)CC(=O)NCC=O (gas phase, 298.15 K, from a machine-learned potential, ±0.5 kcal/mol)

bond	radicals formed	enthalpy of homolysis (kcal/mol)
C-N	[NH2] + O=[C]CC(=O)NCC=O	102.1
C-C	N[C]=O + [CH2]C(=O)NCC=O	85.6
C-C	[CH2]C(N)=O + O=[C]NCC=O	87.4
C-N	NC(=O)C[C]=O + [NH]CC=O	100.3
C-N	[NH]C(=O)CC(N)=O + [CH2]C=O	91.8
C-C	[CH2]NC(=O)CC(N)=O + [CH]=O	77.3
N-H	[NH]C(=O)CC(=O)NCC=O + [H]	114.7
C-H	NC(=O)[CH]C(=O)NCC=O + [H]	93.0
N-H	NC(=O)CC(=O)[N]CC=O + [H]	110.9
C-H	NC(=O)CC(=O)N[CH]C=O + [H]	81.3
C-H	NC(=O)CC(=O)NC[C]=O + [H]	91.2